Calculated enthalpies of homolysis (gas phase, 298.15 K, some bonds left out, ±2 kJ/mol):

CSN1CCC(CO)C1

bond	radicals formed	enthalpy of homolysis (kJ/mol)
C-S	[CH3] + OCC1CCN([S])C1	238
N-S	C[S] + OCC1CC[N]C1	251
C-C	CSN1C[CH]CC1 + [CH2]O	356
C-H	CSN1[CH]C(CO)CC1 + [H]	382
C-H	CSN1[CH]CC(CO)C1 + [H]	382
C-H	CSN1CCC([CH]O)C1 + [H]	392
C-H	[CH2]SN1CCC(CO)C1 + [H]	394
C-O	[CH2]C1CCN(SC)C1 + [OH]	398
C-H	CSN1CC[C](CO)C1 + [H]	411
C-H	CSN1C[CH]C(CO)C1 + [H]	411
O-H	CSN1CCC(C[O])C1 + [H]	442

CSN1CCC(Cc2ccccc2)C1

bond	radicals formed	enthalpy of homolysis (kJ/mol)
C-S	[CH3] + [S]N1CCC(Cc2ccccc2)C1	232
N-S	C[S] + c1ccc(CC2CC[N]C2)cc1	245
C-C	CSN1C[CH]CC1 + [CH2]c1ccccc1	315
C-H	CSN1CCC([CH]c2ccccc2)C1 + [H]	372
C-H	CSN1[CH]C(Cc2ccccc2)CC1 + [H]	378
C-H	CSN1[CH]CC(Cc2ccccc2)C1 + [H]	379
C-H	[CH2]SN1CCC(Cc2ccccc2)C1 + [H]	393
C-H	CSN1CC[C](Cc2ccccc2)C1 + [H]	401
C-H	CSN1C[CH]C(Cc2ccccc2)C1 + [H]	407
C-C	[CH2]C1CCN(SC)C1 + [c]1ccccc1	431
C-H	CSN1CCC(Cc2c[c]ccc2)C1 + [H]	471
C-H	CSN1CCC(Cc2[c]cccc2)C1 + [H]	471
C-H	CSN1CCC(Cc2cc[c]cc2)C1 + [H]	472

CSN1CCC(Cl)C1

bond	radicals formed	enthalpy of homolysis (kJ/mol)
C-S	[CH3] + [S]N1CCC(Cl)C1	239
N-S	C[S] + ClC1CC[N]C1	247
C-Cl	CSN1C[CH]CC1 + [Cl]	349
C-H	CSN1[CH]C(Cl)CC1 + [H]	363
C-H	CSN1[CH]CC(Cl)C1 + [H]	385
C-H	[CH2]SN1CCC(Cl)C1 + [H]	398
C-H	CSN1CC[C](Cl)C1 + [H]	405
C-H	CSN1C[CH]C(Cl)C1 + [H]	413

CSN1CCC(F)C1

bond	radicals formed	enthalpy of homolysis (kJ/mol)
C-S	[CH3] + FC1CCN([S])C1	238
N-S	C[S] + FC1CC[N]C1	247
C-H	CSN1[CH]C(F)CC1 + [H]	372
C-H	CSN1[CH]CC(F)C1 + [H]	384
C-H	[CH2]SN1CCC(F)C1 + [H]	394
C-H	CSN1CC[C](F)C1 + [H]	420
C-H	CSN1C[CH]C(F)C1 + [H]	422
C-F	CSN1C[CH]CC1 + [F]	473

CSN1CCC(N)C1

bond	radicals formed	enthalpy of homolysis (kJ/mol)
C-S	[CH3] + NC1CCN([S])C1	236
N-S	C[S] + NC1CC[N]C1	246
C-N	CSN1C[CH]CC1 + [NH2]	355
C-H	CSN1[CH]CC(N)C1 + [H]	380
C-H	CSN1CC[C](N)C1 + [H]	384
C-H	CSN1[CH]C(N)CC1 + [H]	384
C-H	[CH2]SN1CCC(N)C1 + [H]	393
C-H	CSN1C[CH]C(N)C1 + [H]	412
N-H	CSN1CCC([NH])C1 + [H]	419

CSN1CCC(c2ccccc2)C1

bond	radicals formed	enthalpy of homolysis (kJ/mol)
C-S	[CH3] + [S]N1CCC(c2ccccc2)C1	233
N-S	C[S] + c1ccc(C2CC[N]C2)cc1	245
C-H	CSN1CC[C](c2ccccc2)C1 + [H]	355
C-H	CSN1[CH]CC(c2ccccc2)C1 + [H]	379
C-H	CSN1[CH]C(c2ccccc2)CC1 + [H]	380
C-H	[CH2]SN1CCC(c2ccccc2)C1 + [H]	394
C-H	CSN1C[CH]C(c2ccccc2)C1 + [H]	406
C-C	CSN1C[CH]CC1 + [c]1ccccc1	418
C-H	CSN1CCC(c2[c]cccc2)C1 + [H]	467
C-H	CSN1CCC(c2c[c]ccc2)C1 + [H]	470
C-H	CSN1CCC(c2cc[c]cc2)C1 + [H]	473

ClC1CCN(C2CC2)C1

bond	radicals formed	enthalpy of homolysis (kJ/mol)
C-Cl	[Cl] + [CH]1CCN(C2CC2)C1	347
C-H	ClC1[CH]N(C2CC2)CC1 + [H]	362
C-N	ClC1CC[N]C1 + [CH]1CC1	368
C-H	ClC1C[CH]N(C2CC2)C1 + [H]	383
C-H	Cl[C]1CCN(C2CC2)C1 + [H]	400
C-H	ClC1[CH]CN(C2CC2)C1 + [H]	409
C-H	ClC1CCN([C]2CC2)C1 + [H]	419
C-H	ClC1CCN(C2[CH]C2)C1 + [H]	458

ClN1CCC(Br)C1

bond	radicals formed	enthalpy of homolysis (kJ/mol)
Cl-N	[Cl] + BrC1CC[N]C1	227
C-Br	ClN1C[CH]CC1 + [Br]	285
C-H	ClN1CC[C](Br)C1 + [H]	405
C-H	ClN1C[CH]C(Br)C1 + [H]	406